# Isomers, calculated (gas phase, 298.15 K, ±0.2 kcal/mol)

## C8H10O2

{"isomer": "C#C[C@@H]1CC[C@@H](OC)C1=O", "relative_enthalpy_kcal_per_mol": 0.2}
{"isomer": "C#C[C@@H]1CC[C@H](OC)C1=O", "relative_enthalpy_kcal_per_mol": 0.0}

## C6H13NO

{"isomer": "CCC/N=C/CCO", "relative_enthalpy_kcal_per_mol": 0.0}
{"isomer": "CCC/N=C\\CCO", "relative_enthalpy_kcal_per_mol": 6.9}

## C8H13F2NO

{"isomer": "C=C[C@@H](N/C=C/COC)C(F)F", "relative_enthalpy_kcal_per_mol": 2.0}
{"isomer": "C=C[C@@H](N/C=C\\COC)C(F)F", "relative_enthalpy_kcal_per_mol": 0.0}

## C8H11N

{"isomer": "C#CC(=C)/C=C/N(C)C", "relative_enthalpy_kcal_per_mol": 0.0}
{"isomer": "C#CC(=C)/C=C\\N(C)C", "relative_enthalpy_kcal_per_mol": 7.6}

## C13H17ClNP

{"isomer": "C=C[C@@H](N/C=C/c1ccc(Cl)cc1)P(C)C", "relative_enthalpy_kcal_per_mol": 0.0}
{"isomer": "C=C[C@@H](N/C=C\\c1ccc(Cl)cc1)P(C)C", "relative_enthalpy_kcal_per_mol": 0.4}

## C14H21ClFN5O

{"isomer": "CN(C)c1nnc2c(n1)[C@@H](N)C[C@@H]1[C@]2(CCO)CC[C@@]1(F)Cl", "relative_enthalpy_kcal_per_mol": 3.3}
{"isomer": "CN(C)c1nnc2c(n1)[C@@H](N)C[C@H]1[C@@]2(CCO)CC[C@]1(F)Cl", "relative_enthalpy_kcal_per_mol": 4.6}
{"isomer": "CN(C)c1nnc2c(n1)[C@@H](N)C[C@@H]1[C@]2(CCO)CC[C@]1(F)Cl", "relative_enthalpy_kcal_per_mol": 4.1}
{"isomer": "CN(C)c1nnc2c(n1)[C@@H](N)C[C@@H]1[C@@]2(CCO)CC[C@@]1(F)Cl", "relative_enthalpy_kcal_per_mol": 0.0}